## Bond strengths of O=S(=O)(CBr)NCO (computed, isolated molecules, 298.15 K, machine-learned potential, ±0.5 kcal/mol)

| bond | radicals formed | bond dissociation enthalpy (kcal/mol) |
| --- | --- | --- |
| O-H | [O]CNS(=O)(=O)CBr + hydrogen atom, [H] | 106.6 |
| N-H | O=S(=O)(CBr)[N]CO + hydrogen atom, [H] | 105.6 |
| C-H | O=S(=O)([CH]Br)NCO + hydrogen atom, [H] | 98.5 |
| C-H | O=S(=O)(CBr)N[CH]O + hydrogen atom, [H] | 98.4 |
| C-O | [CH2]NS(=O)(=O)CBr + hydroxyl radical, [OH] | 94.5 |
| C-N | [NH]S(=O)(=O)CBr + [CH2]O | 92.6 |
| N-S | O=[S](=O)CBr + [NH]CO | 77.9 |
| C-S | O=[S](=O)NCO + [CH2]Br | 71.1 |
| C-Br | [CH2]S(=O)(=O)NCO + bromine atom, [Br] | 67.7 |